Relaxed molecules, calculated positions (bohr). Atoms in the order of the SMILES, hydrogens last

Positions:
N1 5.279 -8.255 2.149
C2 3.844 -6.697 1.599
C3 2.063 -4.773 0.912
C4 2.916 -2.458 -0.018
C5 1.193 -0.604 -0.695
C6 -1.405 -1.028 -0.439
C7 -3.310 0.874 -1.132
C8 -3.139 3.387 -0.874
C9 -0.962 4.767 0.286
O10 0.706 5.414 -1.733
O11 2.837 6.679 -0.546
C12 -2.233 -3.376 0.454
C13 -0.524 -5.237 1.139
H14 4.919 -2.131 -0.231
H15 1.858 1.159 -1.482
H16 -5.056 0.118 -1.891
H17 -4.710 4.527 -1.513
H18 0.044 3.596 1.651
H19 -1.601 6.491 1.216
H20 2.693 8.327 -1.309
H21 -4.237 -3.738 0.618
H22 -1.173 -7.042 1.838

Bonds of each atom but hydrogen, with their lengths:
N1: C2 2.188
C2: N1 2.188, C3 2.710
C3: C2 2.710, C4 2.637, C13 2.638
C4: C3 2.637, C5 2.620, H14 2.041
C5: C4 2.620, C6 2.645, H15 2.042
C6: C5 2.645, C7 2.780, C12 2.645
C7: C6 2.780, C8 2.532, H16 2.048
C8: C7 2.532, C9 2.827, H17 2.044
C9: C8 2.827, O10 2.698, H18 2.061, H19 2.060
O10: C9 2.698, O11 2.748
O11: O10 2.748, H20 1.822
C12: C6 2.645, C13 2.618, H21 2.043
C13: C3 2.638, C12 2.618, H22 2.042

Double bond: C7=C8
Triple bond: N1#C2
Aromatic bonds: C3:C4, C3:C13, C4:C5, C5:C6, C6:C12, C12:C13

C7=C8 Z: C6 and C9 on the same side

SMILES: N#Cc1ccc(/C=C\COO)cc1

---

Positions:
C1 -1.790 -0.021 -3.049
C2 -0.923 -1.559 -0.772
C3 -0.554 -4.325 -1.484
C4 1.491 -0.468 0.307
C5 2.076 -0.557 3.048
C6 1.419 1.680 2.240
Si7 0.724 5.031 2.747
H8 -2.107 1.950 -2.538
H9 -3.539 -0.774 -3.837
H10 -0.357 -0.068 -4.532
H11 -2.369 -1.436 0.702
H12 0.919 -4.505 -2.917
H13 0.015 -5.445 0.149
H14 -2.284 -5.138 -2.253
H15 3.062 -0.485 -1.027
H16 2.637 -1.707 4.625
H17 -1.885 5.561 1.920
H18 0.996 5.683 5.442
H19 2.473 6.582 1.228

Bonds of each atom but hydrogen, with their lengths:
C1: C2 2.881, H8 2.061, H9 2.061, H10 2.063
C2: C1 2.881, C3 2.880, C4 2.860, H11 2.069
C3: C2 2.880, H12 2.063, H13 2.060, H14 2.060
C4: C2 2.860, C5 2.804, C6 2.891, H15 2.061
C5: C4 2.804, C6 2.468, H16 2.031
C6: C4 2.891, C5 2.468, Si7 3.460
Si7: C6 3.460, H17 2.788, H18 2.786, H19 2.788

Double bond: C5=C6

SMILES: CC(C)[C@@H]1C=C1[SiH3]

---

Positions:
Cl1 -5.143 1.028 -1.427
C2 -3.751 3.589 0.304
C3 -2.067 2.617 2.346
C4 0.073 4.237 3.266
C5 0.641 1.902 1.751
C6 1.669 2.160 -0.833
C7 2.229 0.225 -2.375
C8 1.772 -2.418 -1.866
C9 0.217 -3.733 -0.280
C10 0.632 -6.348 -0.791
C11 2.398 -6.437 -2.646
O12 3.112 -4.075 -3.333
H13 -5.311 4.688 1.058
H14 -2.715 4.718 -1.061
H15 -3.005 1.456 3.741
H16 0.361 6.028 2.322
H17 0.490 4.240 5.261
H18 1.334 0.282 2.787
H19 2.065 4.052 -1.505
H20 3.104 0.617 -4.181
H21 -1.130 -2.926 1.009
H22 -0.272 -7.942 0.088
H23 3.303 -7.962 -3.634

Bonds of each atom but hydrogen, with their lengths:
Cl1: C2 3.390
C2: Cl1 3.390, C3 2.820, H13 2.052, H14 2.052
C3: C2 2.820, C4 2.837, C5 2.863, H15 2.043
C4: C3 2.837, C5 2.841, H16 2.045, H17 2.038
C5: C3 2.863, C4 2.841, C6 2.793, H18 2.044
C6: C5 2.793, C7 2.537, H19 2.046
C7: C6 2.537, C8 2.730, H20 2.045
C8: C7 2.730, C9 2.581, O12 2.587
C9: C8 2.581, C10 2.697, H21 2.032
C10: C9 2.697, C11 2.563, H22 2.032
C11: C10 2.563, O12 2.561, H23 2.030
O12: C8 2.587, C11 2.561

Double bond: C6=C7
Aromatic bonds: C8:C9, C8:O12, C9:C10, C10:C11, C11:O12

C6=C7 Z: C5 and C8 on the same side

SMILES: ClC[C@@H]1C[C@@H]1/C=C\c1ccco1